Isomers (calculated, gas phase, 298.15 K):

C15H14S (±3 kJ/mol):

| isomer | enthalpy above the lowest of these (kJ/mol) |
| --- | --- |
| Cc1ccc(/C=C/c2cccc(S)c2)cc1 | 0 |
| SC/C=C/c1cccc(-c2ccccc2)c1 | 10 |
| S/C=C\c1cccc(Cc2ccccc2)c1 | 17 |
| Sc1cccc(/C=C/Cc2ccccc2)c1 | 21 |

C6H13NO (±0.8 kJ/mol):

| isomer | enthalpy above the lowest of these (kJ/mol) |
| --- | --- |
| CCC/C=N/CCO | 0 |
| CCC/C=N\CCO | 11 |

C3H9NO3SSi (±0.8 kJ/mol):

| isomer | enthalpy above the lowest of these (kJ/mol) |
| --- | --- |
| CS(=O)(=O)/C(C[SiH3])=N/O | 0 |
| CS(=O)(=O)/C(C[SiH3])=N\O | 19 |

C5H11NOS (±0.8 kJ/mol):

| isomer | enthalpy above the lowest of these (kJ/mol) |
| --- | --- |
| CSC/C(O)=C/CN | 0 |
| CSC/C(O)=C\CN | 17 |

C9H9F3O2Si (±3 kJ/mol):

| isomer | enthalpy above the lowest of these (kJ/mol) |
| --- | --- |
| O=C(O)C[SiH2]c1ccc(C(F)(F)F)cc1 | 0 |
| O=C(O)[SiH2]Cc1ccc(C(F)(F)F)cc1 | 24 |

C7H11F2NO (±2 kJ/mol):

| isomer | enthalpy above the lowest of these (kJ/mol) |
| --- | --- |
| NC[C@H]1CC[C@H](C(F)F)C1=O | 0 |
| CC(C)[C@H]1NC(=O)[C@@H]1C(F)F | 9 |
| O=C[C@H]1CNCC[C@H]1C(F)F | 34 |
| O/N=C/[C@H]1CC[C@@H](C(F)F)C1 | 144 |

C7H4F3NO2 (±2 kJ/mol):

| isomer | enthalpy above the lowest of these (kJ/mol) |
| --- | --- |
| O=C(O)c1ccc(C(F)(F)F)cn1 | 0 |
| O=C(O)c1ncccc1C(F)(F)F | 23 |
| O=C(O)c1cccnc1C(F)(F)F | 30 |

C11H12O2 (±1 kJ/mol):

| isomer | enthalpy above the lowest of these (kJ/mol) |
| --- | --- |
| C=CO[C@H](/C=C\O)c1ccccc1 | 0 |
| C=CO[C@H](/C=C/O)c1ccccc1 | 6 |